# Calculated conformers (isolated molecules, atoms numbered as in the SMILES, hydrogens last, ±0.1 kcal/mol)

## C#C[C@@H](C=C)N/C=C/[SiH3]

conformer: shape, ΔE (kcal/mol)
- 1: C2-C3-C4-C5 2°; C2-C3-N6-C7 66°; C3-N6-C7-C8 11°, 0.00
- 2: C2-C3-C4-C5 122°; C2-C3-N6-C7 151°; C3-N6-C7-C8 16°, 0.51
- 3: C2-C3-C4-C5 0°; C2-C3-N6-C7 70°; C3-N6-C7-C8 -151°, 0.77
- 4: C2-C3-C4-C5 -125°; C2-C3-N6-C7 76°; C3-N6-C7-C8 -14°, 1.50
- 5: C2-C3-C4-C5 -13°; C2-C3-N6-C7 -57°; C3-N6-C7-C8 -13°, 1.85

## C#C[C@@H](C=C)N/C=C\[SiH3]

- 1: C2-C3-C4-C5 1°; C2-C3-N6-C7 69°; C3-N6-C7-C8 -151°, 0.00
- 2: C2-C3-C4-C5 -1°; C2-C3-N6-C7 -62°; C3-N6-C7-C8 152°, 0.46
- 3: C2-C3-C4-C5 136°; C2-C3-N6-C7 72°; C3-N6-C7-C8 -151°, 0.80
- 4: C2-C3-C4-C5 125°; C2-C3-N6-C7 161°; C3-N6-C7-C8 158°, 0.91
- 5: C2-C3-C4-C5 128°; C2-C3-N6-C7 -53°; C3-N6-C7-C8 -156°, 1.34

## c1nnc2c(n1)CN[C@@H]1CCCC[C@@H]21

- 1: N8 on C9 equatorial; C4 on C14 equatorial, 0.00
- 2: differs in other angles, 5.79

## c1nnc2c(n1)CN[C@@H]1CCCC[C@H]21

- 1: N8 on C9 axial; C4 on C14 equatorial, 0.00
- 2: N8 on C9 equatorial; C4 on C14 axial, 1.52
- 3: differs in other angles, 4.56
- 4: differs in other angles, 6.01

## CS[C@@H]1Cc2ccnnc2[C@@H](P(C)C)C[C@@H]1/N=C/n1nnc(N)n1

- 1: C1-S2-C3-C4 41°; C10-C11-P12-C13 -64°; C15-C16-N17-C18 115°; N17-C18-N19-N20 178°; N21-C22-N23-H44 24°, 0.00
- 2: C1-S2-C3-C4 41°; C10-C11-P12-C13 -174°; C15-C16-N17-C18 113°; N17-C18-N19-N20 177°; N21-C22-N23-H44 159°, 0.45
- 3: C1-S2-C3-C4 -78°; C10-C11-P12-C13 -173°; C15-C16-N17-C18 122°; N17-C18-N19-N20 -180°; N21-C22-N23-H44 -159°, 0.50
- 4: C1-S2-C3-C4 40°; C10-C11-P12-C13 -64°; C15-C16-N17-C18 116°; N17-C18-N19-N20 -7°; N21-C22-N23-H44 24°, 0.91
- 5: C1-S2-C3-C4 -59°; C10-C11-P12-C13 -69°; C15-C16-N17-C18 127°; N17-C18-N19-N20 -178°; N21-C22-N23-H44 25°, 1.25

## CS[C@@H]1Cc2ccnnc2[C@H](P(C)C)C[C@@H]1/N=C/n1nnc(N)n1

- 1: C1-S2-C3-C4 -151°; C10-C11-P12-C13 63°; C15-C16-N17-C18 113°; N17-C18-N19-N20 178°; N21-C22-N23-H44 159°, 0.00
- 2: C1-S2-C3-C4 -136°; C10-C11-P12-C13 174°; C15-C16-N17-C18 -17°; N17-C18-N19-N20 -177°; N21-C22-N23-H44 -25°, 0.66
- 3: C1-S2-C3-C4 -136°; C10-C11-P12-C13 63°; C15-C16-N17-C18 -17°; N17-C18-N19-N20 11°; N21-C22-N23-H44 -158°, 1.08
- 4: C1-S2-C3-C4 -159°; C10-C11-P12-C13 -51°; C15-C16-N17-C18 118°; N17-C18-N19-N20 177°; N21-C22-N23-H44 -158°, 1.58
- 5: C1-S2-C3-C4 -150°; C10-C11-P12-C13 -61°; C15-C16-N17-C18 116°; N17-C18-N19-N20 -4°; N21-C22-N23-H44 25°, 2.52